Bonds broken and formed, computed (isolated molecules, 298.15 K, bond dissociation enthalpies in kJ/mol, machine-learned potential, ±2 kJ/mol):

O=C=CCCc1ccccc1 + OO -> O + O=C=C(O)CCc1ccccc1; broken H-C in O=C=CCCc1ccccc1 422.3, O-O in OO 209.5; formed H-O in O 496.4, C-O in O=C=C(O)CCc1ccccc1 368.1; ΔH 631.8 - 864.5 = -232.7 kJ/mol

C=Cc1cocc1C(F)(F)F + OO -> O + C=C(O)c1cocc1C(F)(F)F; broken H-C in C=Cc1cocc1C(F)(F)F 439.0, O-O in OO 209.5; formed H-O in O 496.4, C-O in C=C(O)c1cocc1C(F)(F)F 438.6; ΔH 648.5 - 935.0 = -286.5 kJ/mol

Cc1cccc(S(=O)(=O)NCO)c1 + OO -> O=S(=O)(NCO)c1cccc(O)c1 + CO; broken C-C in Cc1cccc(S(=O)(=O)NCO)c1 435.8, O-O in OO 209.5; formed C-O in O=S(=O)(NCO)c1cccc(O)c1 468.9, C-O in CO 384.1; ΔH 645.3 - 853.0 = -207.7 kJ/mol